**Heats of reaction (calculated, gas phase, 298.15 K, from a machine-learned potential, ±3 kJ/mol)**

{"reaction": "CC(C)c1cnc(C(N)=O)nc1 + C (methane) -> Cc1ncc(C(C)C)cn1 + NC=O (formamide)", "type": "exchange of groups with methane", "delta_h_kj_per_mol": 20.5, "delta_g_kj_per_mol": 7.9}
{"reaction": "CC(C)c1cnc(C(N)=O)nc1 + O[N+](=O)[O-] (nitric acid) -> CC(C)c1cnc(C(N)=O)nc1[N+](=O)[O-] + O (water)", "type": "nitration of the aromatic ring with nitric acid", "delta_h_kj_per_mol": -105.0, "delta_g_kj_per_mol": -98.9}
{"reaction": "CC(C)c1cnc(C(N)=O)nc1 + ClCl (chlorine) -> CC(C)(Cl)c1cnc(C(N)=O)nc1 + Cl (hydrogen chloride)", "type": "chlorination of a saturated carbon", "delta_h_kj_per_mol": -125.9, "delta_g_kj_per_mol": -120.8}
{"reaction": "CC(C)c1cnc(C(N)=O)nc1 + C (methane) -> CCC (propane) + Cc1cnc(C(N)=O)nc1", "type": "exchange of groups with methane", "delta_h_kj_per_mol": 16.0, "delta_g_kj_per_mol": 5.6}